Computed geometry (isolated molecules, Å, at the energy minimum)

**C=CN1CCN(CC)CC1, C8H16N2**

Rotational constants (GHz): 3.506, 0.706, 0.615

26
C=CN1CCN(CC)CC1
C -1.1140 0.4471 0.6595
C 1.3562 0.2554 -0.7142
H -1.8840 3.9609 2.2897
H 0.7733 -4.1620 -1.4862
C -1.7238 2.9831 1.8650
H 1.6057 2.2665 -0.0086
N -0.3338 1.6326 0.3719
H 0.5627 -1.8033 -2.2830
H 2.0315 -2.0786 -1.3496
C 0.4214 -3.3804 -0.8143
H 0.7774 -3.5995 0.1908
C 0.9441 -2.0314 -1.2735
H -2.1707 0.7004 0.5824
H -0.6662 -3.4205 -0.8101
H 0.0363 3.5953 0.9017
C -0.7961 -0.6504 -0.3369
H -1.3508 -1.5441 -0.0573
H -1.1354 -0.3365 -1.3387
C -0.6622 2.7844 1.0721
N 0.6279 -0.9502 -0.3489
H -2.4433 2.2118 2.0914
H 1.4848 1.0423 1.2706
C 1.0920 1.3534 0.2929
H 1.0650 0.6069 -1.7183
H -0.9207 0.0895 1.6810
H 2.4224 0.0273 -0.7295

**C#C/C(=C\C=C)C1CC1, C9H10**

Rotational constants (GHz): 2.171, 1.171, 0.800

19
C#C/C(=C\C=C)C1CC1
H 0.0220 -0.8148 2.5619
C -0.1806 0.2530 -2.4149
H -0.8962 -1.3769 -0.3509
C -0.4874 -0.7794 0.4547
C 0.8444 2.1073 2.0320
C 1.0224 1.0841 -2.0623
H -0.7964 0.5733 -3.2407
H -1.2103 -3.2726 1.1940
H 1.2303 1.9663 -2.6473
H -0.7115 -3.1107 2.9661
C -0.3923 -1.4076 1.7560
H 1.8898 0.5614 -1.6881
C -0.7921 -2.6654 1.9859
H 1.2291 2.7690 2.7676
C 0.4080 1.3454 1.2020
H -0.7842 2.0016 -1.2162
H -0.0892 -0.8164 -2.3049
C -0.1104 0.4876 0.1806
C -0.1955 1.0945 -1.1753